**Reaction enthalpies from bond strengths, computed (gas phase, 298.15 K, bond dissociation enthalpies in kJ/mol, ±2 kJ/mol)**

COC(O)(C=O)CF + C -> CF + COC(C)(O)C=O
Broken: F-C in COC(O)(C=O)CF 468.0, C-H in C 438.0
Formed: F-C in CF 461.5, C-H in COC(C)(O)C=O 432.7
ΔH = 906.0 - 894.2 = 11.8 kJ/mol